Distorted molecules, calculated forces (kcal/mol/Å, ±0.2) and positions (Å). Atoms in the order of the SMILES, hydrogens last

C[C@H]1NC(=O)[C@H]1[SiH3]

Energy above the relaxed shape: 27.9 kcal/mol

C1: force (94.2, -58.8, -58.1); at (-0.698, -0.504, 1.670)
C2: force (-14.9, 43.4, 34.9); at (-0.773, -0.781, 0.080)
N3: force (215.0, -8.5, -46.8); at (-1.694, 0.213, -0.572)
C4: force (-46.8, -96.3, 90.5); at (-0.628, 0.635, -1.557)
O5: force (1.1, 50.7, -56.8); at (-0.682, 1.241, -2.540)
C6: force (-36.3, 23.9, 39.2); at (0.425, -0.325, -0.884)
Si7: force (-4.2, 15.3, -2.8); at (1.862, 0.649, -0.132)
H8: force (-41.4, 24.8, -15.2); at (0.158, -1.198, 2.097)
H9: force (-4.4, 25.4, 4.7); at (-0.332, 0.474, 1.844)
H10: force (-39.8, -5.1, 21.9); at (-1.601, -0.747, 2.112)
H11: force (3.4, -11.5, -2.4); at (-1.118, -1.785, -0.097)
H12: force (-125.6, 19.8, 4.2); at (-2.588, 0.407, -0.578)
H13: force (-2.2, -2.7, -14.4); at (0.825, -1.137, -1.465)
H14: force (-7.4, -2.0, 14.5); at (2.770, 1.005, -1.290)
H15: force (3.8, -12.7, -13.6); at (1.387, 1.886, 0.618)
H16: force (5.6, -5.5, 0.3); at (2.545, -0.149, 0.885)

Bond to hydrogen, length, relaxed length, force on H away from its neighbour:
C1–H8 1.182 1.090 -50.0
C1–H9 1.059 1.089 22.7
C1–H10 1.034 1.090 45.3
C2–H11 1.076 1.091 10.0
N3–H12 0.915 1.007 126.9
C6–H13 1.076 1.090 9.0
Si7–H14 1.514 1.471 -16.0
Si7–H15 1.523 1.475 -18.2
Si7–H16 1.462 1.477 5.8

CC/C(CF)=N/C

Energy above the relaxed shape: 21.6 kcal/mol

C1: force (37.3, 43.9, -33.6); at (0.433, 0.013, -2.302)
C2: force (17.9, -61.4, 27.4); at (0.857, 0.722, -1.033)
C3: force (71.5, 52.6, 56.7); at (0.063, 0.160, 0.137)
C4: force (97.3, -11.3, -42.4); at (0.385, 0.685, 1.561)
F5: force (-27.7, -24.8, 5.9); at (1.430, 1.698, 1.459)
N6: force (-90.3, -76.3, -21.3); at (-0.726, -0.764, 0.053)
C7: force (112.0, 0.9, 9.1); at (-1.541, -1.265, 1.215)
H8: force (-22.0, 0.2, -3.0); at (-0.563, 0.263, -2.570)
H9: force (0.7, -12.9, 13.7); at (0.575, -1.045, -2.365)
H10: force (-12.5, -8.3, 7.3); at (1.084, 0.446, -3.103)
H11: force (-4.3, 30.5, -13.3); at (0.715, 1.764, -0.976)
H12: force (-29.2, 4.0, -0.4); at (1.965, 0.556, -0.848)
H13: force (-51.2, 27.2, 34.1); at (-0.426, 1.161, 1.948)
H14: force (-18.6, 22.7, -19.0); at (0.828, -0.124, 2.225)
H15: force (-40.1, -0.2, -29.4); at (-0.736, -1.615, 2.001)
H16: force (-28.7, 29.4, 14.0); at (-2.003, -0.468, 1.701)
H17: force (-12.0, -16.3, -5.9); at (-2.195, -2.035, 0.913)

Bond to hydrogen, length, relaxed length, force on H away from its neighbour:
C1–H8 1.061 1.089 21.5
C1–H9 1.069 1.088 12.0
C1–H10 1.119 1.089 -15.7
C2–H11 1.053 1.092 30.0
C2–H12 1.136 1.092 -29.1
C4–H13 1.017 1.092 66.5
C4–H14 1.136 1.091 -34.5
C7–H15 1.178 1.094 -46.9
C7–H16 1.042 1.093 41.8
C7–H17 1.054 1.086 21.0

O=C(CC1CCC1)O/N=C/c1ccc(F)cc1

Energy above the relaxed shape: 143.1 kcal/mol

O1: force (-26.0, 15.5, -26.4); at (0.998, 1.081, -1.119)
C2: force (77.6, -39.5, 56.9); at (0.810, 0.915, 0.036)
C3: force (30.3, 59.3, 26.0); at (1.863, 1.147, 1.121)
C4: force (-23.6, -28.5, -34.4); at (3.142, 1.797, 0.556)
C5: force (34.9, 21.0, 49.4); at (3.994, 0.841, -0.392)
C6: force (46.2, -13.0, 53.6); at (5.210, 1.686, 0.156)
C7: force (-52.7, -89.8, 38.7); at (4.396, 2.156, 1.357)
O8: force (-40.3, 20.5, -42.9); at (-0.054, 0.115, 0.687)
N9: force (100.7, 53.3, -14.9); at (-1.204, -0.152, -0.225)
C10: force (-162.2, -142.9, 21.3); at (-1.952, -0.761, 0.488)
C11: force (-29.1, -23.3, 203.5); at (-3.181, -1.430, -0.361)
C12: force (291.0, 105.3, 78.4); at (-4.294, -2.256, 0.456)
C13: force (-125.2, -96.4, -11.9); at (-5.292, -2.625, -0.182)
C14: force (-137.6, -58.1, -3.8); at (-5.437, -2.284, -1.485)
F15: force (55.3, 18.9, 7.8); at (-6.665, -2.773, -2.045)
C16: force (-126.5, -50.5, -94.7); at (-4.670, -1.432, -2.094)
C17: force (251.9, 146.5, -63.8); at (-3.676, -0.997, -1.466)
H18: force (-17.8, 6.4, -6.9); at (2.192, 0.230, 1.647)
H19: force (2.8, -25.4, -12.7); at (1.465, 1.893, 1.879)
H20: force (-3.7, 12.8, -4.6); at (2.849, 2.611, -0.084)
H21: force (-11.6, 37.8, -27.8); at (4.117, -0.220, 0.059)
H22: force (-7.9, -16.7, -4.5); at (3.848, 0.974, -1.451)
H23: force (-12.1, -2.4, -27.3); at (5.618, 2.596, -0.271)
H24: force (-11.7, -6.0, -18.6); at (6.123, 1.181, 0.544)
H25: force (7.8, 79.3, 5.9); at (4.491, 3.037, 1.852)
H26: force (19.8, -6.4, -44.7); at (4.312, 1.554, 2.359)
H27: force (11.8, 26.7, -34.3); at (-1.914, -1.179, 1.554)
H28: force (-42.3, -2.6, -28.3); at (-3.810, -2.505, 1.462)
H29: force (-28.3, -0.2, -13.5); at (-5.841, -3.373, 0.362)
H30: force (-10.9, 23.6, -63.7); at (-4.871, -1.276, -3.074)
H31: force (-60.8, -25.3, 38.3); at (-2.804, -0.375, -2.125)

Bond to hydrogen, length, relaxed length, force on H away from its neighbour:
C3–H18 1.107 1.092 -13.9
C3–H19 1.136 1.093 -26.1
C4–H20 1.076 1.091 13.4
C5–H21 1.159 1.092 -46.6
C5–H22 1.077 1.086 3.4
C6–H23 1.085 1.089 4.2
C6–H24 1.113 1.088 -13.4
C7–H25 1.015 1.088 72.4
C7–H26 1.172 1.091 -36.3
C10–H27 1.146 1.088 -41.3
C12–H28 1.144 1.082 -42.2
C13–H29 1.076 1.080 7.8
C16–H30 1.012 1.080 67.5
C17–H31 1.258 1.081 -74.7

O=C1OC[C@H]1[C@@H]1CO1

Energy above the relaxed shape: 148.1 kcal/mol

O1: force (51.0, 138.0, 11.6); at (1.642, 1.411, -0.845)
C2: force (106.0, 1.4, -28.5); at (1.098, 0.412, -0.810)
O3: force (85.9, -61.4, -49.1); at (1.712, -0.744, -0.949)
C4: force (125.4, 7.3, 347.9); at (0.428, -1.384, -1.094)
C5: force (-328.3, 64.5, 34.1); at (-0.091, -0.153, -0.762)
C6: force (-166.8, -164.1, -222.6); at (-0.852, 0.141, 0.709)
C7: force (68.0, 195.7, -19.8); at (-0.617, 1.255, 1.388)
O8: force (124.6, -193.4, 152.7); at (-0.175, 0.111, 1.766)
H9: force (-24.2, 2.3, -68.6); at (0.514, -1.981, -0.016)
H10: force (-63.7, -148.1, -224.6); at (0.164, -1.877, -1.786)
H11: force (26.2, 16.5, 25.3); at (-0.906, 0.103, -1.529)
H12: force (74.9, 42.8, 3.7); at (-1.993, -0.468, 0.689)
H13: force (-89.2, 59.0, 70.4); at (-0.989, 1.736, 2.152)
H14: force (10.1, 39.5, -32.7); at (0.268, 1.773, 1.139)

Bond to hydrogen, length, relaxed length, force on H away from its neighbour:
C4–H9 1.235 1.086 -62.7
C4–H10 0.890 1.085 275.7
C5–H11 1.148 1.090 -31.8
C6–H12 1.294 1.085 -86.3
C7–H13 0.976 1.081 118.1
C7–H14 1.055 1.081 35.6

COc1ccc(CC(=N)OCC(=O)O)cc1

Energy above the relaxed shape: 33.3 kcal/mol

C1: force (-0.1, 0.3, 0.2); at (2.178, -1.776, 4.464)
O2: force (0.3, -0.6, 0.5); at (1.427, -0.635, 4.098)
C3: force (-0.3, 0.5, -0.4); at (1.311, -0.376, 2.770)
C4: force (-0.3, 0.3, -0.3); at (0.553, 0.749, 2.436)
C5: force (0.5, -0.5, 0.0); at (0.381, 1.100, 1.110)
C6: force (0.0, -0.6, 0.5); at (0.958, 0.346, 0.082)
C7: force (0.4, 0.9, -0.6); at (0.739, 0.720, -1.354)
C8: force (-0.2, -0.3, 1.7); at (-0.582, 0.249, -1.905)
N9: force (0.6, -0.2, -1.3); at (-1.502, -0.407, -1.339)
O10: force (-0.6, -1.8, -2.8); at (-0.703, 0.643, -3.197)
C11: force (4.6, 12.9, 8.9); at (-1.953, 0.363, -3.783)
C12: force (11.3, 137.7, 95.4); at (-3.032, 1.266, -3.231)
O13: force (-35.3, -170.2, -119.3); at (-2.821, 2.436, -2.421)
O14: force (24.8, 18.7, 15.0); at (-4.242, 0.846, -3.642)
C15: force (-0.4, 0.5, -0.7); at (1.705, -0.772, 0.431)
C16: force (0.2, -0.1, 0.2); at (1.889, -1.142, 1.763)
H17: force (0.1, 0.1, 0.0); at (2.150, -1.817, 5.547)
H18: force (-0.1, -0.3, -0.2); at (1.737, -2.685, 4.054)
H19: force (-0.1, 0.1, 0.0); at (3.214, -1.692, 4.129)
H20: force (0.1, -0.2, -0.1); at (0.113, 1.333, 3.233)
H21: force (-0.3, 0.4, -0.1); at (-0.210, 1.972, 0.861)
H22: force (-0.3, 0.0, 0.2); at (1.529, 0.312, -1.988)
H23: force (-0.3, -0.4, -0.1); at (0.768, 1.803, -1.483)
H24: force (-0.3, 0.0, 0.4); at (-1.238, -0.616, -0.382)
H25: force (-0.8, 1.0, -0.1); at (-1.845, 0.565, -4.847)
H26: force (-2.0, 0.0, 1.3); at (-2.246, -0.673, -3.633)
H27: force (-1.6, 2.1, 1.2); at (-4.885, 1.471, -3.283)
H28: force (-0.1, 0.1, 0.3); at (2.159, -1.373, -0.348)
H29: force (0.1, -0.2, 0.0); at (2.479, -2.014, 1.993)

Bond to hydrogen, length, relaxed length, force on H away from its neighbour:
C1–H17 1.084 1.084 0.0
C1–H18 1.090 1.090 0.4
C1–H19 1.092 1.092 -0.1
C4–H20 1.082 1.082 -0.2
C5–H21 1.082 1.082 0.5
C7–H22 1.092 1.092 -0.3
C7–H23 1.091 1.091 -0.4
N9–H24 1.015 1.015 0.3
C11–H25 1.088 1.088 0.2
C11–H26 1.087 1.087 0.7
O14–H27 0.966 0.966 2.9
C15–H28 1.084 1.084 -0.3
C16–H29 1.078 1.078 0.2

COC/C=C/[C@H](O)N(C)C

Energy above the relaxed shape: 6.7 kcal/mol

C1: force (-0.6, -0.1, 0.2); at (-1.304, 0.925, 2.618)
O2: force (0.4, 0.2, 0.1); at (-2.489, 0.390, 2.072)
C3: force (0.1, -0.2, 0.0); at (-2.248, -0.773, 1.300)
C4: force (-0.4, 0.1, -0.3); at (-1.546, -0.476, 0.011)
C5: force (0.6, -0.4, 0.1); at (-0.385, -1.023, -0.344)
C6: force (1.5, -11.7, -1.5); at (0.326, -0.703, -1.625)
O7: force (-0.6, -0.9, -1.0); at (0.766, -1.930, -2.165)
N8: force (-14.8, -20.7, -2.8); at (1.465, 0.196, -1.491)
C9: force (0.3, 3.2, 1.1); at (2.398, -0.205, -0.448)
C10: force (95.8, 62.7, 2.4); at (0.965, 1.512, -1.312)
H11: force (0.1, -0.1, 0.0); at (-1.592, 1.777, 3.226)
H12: force (0.0, 0.0, 0.1); at (-0.796, 0.187, 3.248)
H13: force (0.2, 0.1, -0.3); at (-0.610, 1.253, 1.841)
H14: force (-0.3, -0.1, 0.1); at (-3.231, -1.197, 1.103)
H15: force (-0.1, 0.1, 0.0); at (-1.667, -1.501, 1.879)
H16: force (0.3, -0.1, 0.3); at (-2.044, 0.223, -0.656)
H17: force (-0.1, 0.2, -0.3); at (0.110, -1.727, 0.317)
H18: force (0.5, -0.6, 0.0); at (-0.373, -0.203, -2.305)
H19: force (-0.5, -0.3, 0.5); at (1.353, -1.701, -2.892)
H20: force (-0.5, 0.3, -0.2); at (3.323, 0.358, -0.567)
H21: force (-0.8, 0.4, -0.6); at (2.621, -1.264, -0.544)
H22: force (0.0, -0.3, -0.5); at (2.010, -0.012, 0.562)
H23: force (-44.4, -27.8, 1.6); at (1.936, 2.213, -1.331)
H24: force (-17.1, -3.5, 16.7); at (0.527, 1.744, -0.364)
H25: force (-19.4, -0.6, -15.7); at (0.398, 1.874, -2.130)

Bond to hydrogen, length, relaxed length, force on H away from its neighbour:
C1–H11 1.086 1.086 -0.1
C1–H12 1.095 1.095 0.1
C1–H13 1.092 1.092 0.4
C3–H14 1.089 1.089 0.3
C3–H15 1.097 1.097 -0.1
C4–H16 1.087 1.087 -0.4
C5–H17 1.085 1.085 -0.4
C6–H18 1.096 1.096 -0.6
O7–H19 0.962 0.962 -0.8
C9–H20 1.089 1.089 -0.2
C9–H21 1.086 1.086 -0.5
C9–H22 1.099 1.099 -0.5
C10–H23 1.198 1.089 -52.3
C10–H24 1.070 1.099 21.0
C10–H25 1.059 1.088 22.3

C/C(O)=C/c1ccc(N)cc1

Energy above the relaxed shape: 112.5 kcal/mol

C1: force (-28.6, -78.4, 58.0); at (2.645, 1.641, 2.470)
C2: force (-16.3, -53.1, -22.4); at (1.825, 0.952, 1.416)
O3: force (-61.8, 40.6, 81.5); at (2.759, 0.462, 0.284)
C4: force (151.8, 40.8, -18.6); at (0.396, 0.652, 1.475)
C5: force (-112.2, 149.8, 52.2); at (-0.241, 0.085, 0.307)
C6: force (15.7, 46.2, 42.1); at (-1.529, 0.693, -0.207)
C7: force (-52.9, 49.1, 21.0); at (-2.147, 0.119, -1.278)
C8: force (-207.1, 98.3, -75.6); at (-1.606, -1.099, -1.798)
N9: force (-43.9, -10.1, -88.3); at (-2.468, -1.727, -2.663)
C10: force (215.4, -11.4, 101.0); at (-0.776, -1.763, -1.173)
C11: force (89.8, -226.2, -6.8); at (0.120, -0.941, -0.322)
H12: force (21.7, 7.1, -28.0); at (1.960, 1.925, 3.330)
H13: force (25.9, 54.5, -16.1); at (3.185, 2.364, 1.990)
H14: force (-32.0, 18.1, -26.3); at (3.437, 0.953, 2.978)
H15: force (-4.5, -15.5, -35.6); at (2.022, 0.269, -0.278)
H16: force (-28.5, -2.5, 1.1); at (0.046, 1.188, 2.332)
H17: force (16.8, -62.1, -34.8); at (-1.907, 1.700, 0.348)
H18: force (73.8, -25.1, 5.6); at (-3.271, 0.512, -1.554)
H19: force (45.2, -16.7, 44.5); at (-3.155, -1.193, -3.307)
H20: force (-8.9, -5.7, -0.4); at (-1.937, -2.346, -3.263)
H21: force (2.6, -44.0, -12.9); at (-0.284, -2.608, -1.519)
H22: force (-61.9, 46.4, -41.0); at (1.088, -1.611, 0.206)

Bond to hydrogen, length, relaxed length, force on H away from its neighbour:
C1–H12 1.136 1.087 -32.5
C1–H13 1.022 1.089 59.8
C1–H14 1.166 1.090 -43.9
O3–H15 0.947 0.963 27.8
C4–H16 1.070 1.082 9.0
C6–H17 1.210 1.082 -72.9
C7–H18 1.222 1.082 -77.2
N9–H19 1.083 1.006 -63.4
N9–H20 1.012 1.006 -0.9
C10–H21 1.037 1.082 41.4
C11–H22 1.290 1.082 -87.3